**Calculated conformers of CC(C)[C@@H](c1ccccc1)[N+](=O)[O-] (gas phase, atoms numbered as in the SMILES, hydrogens last, machine-learned potential, ±0.1 kcal/mol)**

conformer,shape,relative energy (kcal/mol)
1,C1-C2-C4-C5 -177°; C2-C4-C5-C6 -124°; C2-C4-N11-O12 125°,0.00
2,C1-C2-C4-C5 -52°; C2-C4-C5-C6 81°; C2-C4-N11-O12 -59°,2.57
3,C1-C2-C4-C5 77°; C2-C4-C5-C6 78°; C2-C4-N11-O12 135°,2.83
4,C1-C2-C4-C5 -72°; C2-C4-C5-C6 -180°; C2-C4-N11-O12 90°,4.06